Distorted molecules, calculated positions (nm) and forces (kJ/mol/nm, ±9). Atoms in the order of the SMILES, hydrogens last

## O=CCC(=O)/N=C\[C@@H]1CO1

Energy above the relaxed shape: 108.3 kJ/mol

atom x y z Fx Fy Fz
O1 0.1276 -0.0948 0.2805 2669 -928 1699
C2 0.0263 -0.0781 0.2243 -1432 1690 -1558
C3 -0.0076 0.0679 0.1840 -4836 -2403 368
C4 -0.0959 0.0693 0.0569 -2362 -3861 2450
O5 -0.1972 -0.0071 0.0461 2558 2044 256
N6 -0.0627 0.1590 -0.0329 1899 1366 -4863
C7 0.0059 0.1333 -0.1433 -262 879 2254
C8 0.0761 0.0001 -0.1628 517 744 -3791
C9 -0.0055 -0.1257 -0.1785 937 1228 1294
O10 0.0799 -0.0878 -0.0601 -259 -1252 -27
H11 -0.0391 -0.1615 0.1989 -542 87 -178
H12 0.0763 0.1234 0.1752 2494 1628 -89
H13 -0.0767 0.1034 0.2670 903 -96 -820
H14 0.0296 0.2187 -0.2142 -496 -1159 868
H15 0.1675 0.0039 -0.2407 -1685 109 2043
H16 -0.1094 -0.1210 -0.1522 -274 -16 -9
H17 0.0321 -0.2061 -0.2393 170 -61 104

## C[C@@H]1C[C@H]1C1CCC1

Energy above the relaxed shape: 104.6 kJ/mol

atom x y z Fx Fy Fz
C1 -0.1734 -0.2424 -0.0600 39 -18 2
C2 -0.1545 -0.0953 -0.0349 76 120 149
C3 -0.1357 -0.0022 -0.1515 85 194 126
C4 -0.0206 -0.0317 -0.0588 628 -1735 -1257
C5 0.0466 0.0623 0.0262 -6419 4779 2686
C6 0.1177 0.0339 0.1539 1504 -1076 108
C7 0.2000 0.1626 0.1317 -19 192 136
C8 0.1458 0.1662 -0.0129 1613 -403 -730
H9 -0.1430 -0.3016 0.0263 -5 2 -1
H10 -0.2775 -0.2659 -0.0823 5 23 9
H11 -0.1131 -0.2742 -0.1451 -4 2 4
H12 -0.2102 -0.0549 0.0487 13 38 -10
H13 -0.1795 0.0965 -0.1461 2 -12 45
H14 -0.1344 -0.0461 -0.2501 51 1 -4
H15 0.0559 -0.0980 -0.0981 -223 -527 -451
H16 -0.0537 0.1360 0.0676 2156 -1576 -886
H17 0.1764 -0.0548 0.1298 517 -136 527
H18 0.0691 0.0193 0.2502 -289 1 -286
H19 0.3077 0.1574 0.1456 -34 -7 -6
H20 0.1605 0.2453 0.1905 -4 -21 -16
H21 0.2118 0.1123 -0.0810 643 380 -141
H22 0.1207 0.2627 -0.0566 -335 -221 -5